Bond dissociation enthalpy by substituent (computed, gas phase, 298.15 K, ±2 kJ/mol):

substituent: molecule; product; bond dissociation enthalpy (kJ/mol)
- 4-methylphenyl: CC(=O)NCC(C#N)c1ccc(C)cc1; CC(=O)NC[CH]c1ccc(C)cc1 + [C]#N; 458
- carboxy: CC(=O)NCC(C#N)C(=O)O; CC(=O)NC[CH]C(=O)O + [C]#N; 464
- methoxycarbonyl: COC(=O)C(C#N)CNC(C)=O; COC(=O)[CH]CNC(C)=O + [C]#N; 470
- H: CC(=O)NCCC#N; [CH2]CNC(C)=O + [C]#N; 513
- tert-butyl: CC(=O)NCC(C#N)C(C)(C)C; CC(=O)NC[CH]C(C)(C)C + [C]#N; 513

- phenyl: FCCc1cccc(-c2ccccc2)c1; FCCc1[c]ccc(-c2ccccc2)c1 + [H]; 473
- methylthio: CSc1cccc(CCF)c1; CSc1cc[c]c(CCF)c1 + [H]; 474
- acetoxy: CC(=O)Oc1cccc(CCF)c1; CC(=O)Oc1cc[c]c(CCF)c1 + [H]; 474
- acetamido: CC(=O)Nc1cccc(CCF)c1; CC(=O)Nc1cc[c]c(CCF)c1 + [H]; 475
- dimethylamino: CN(C)c1cccc(CCF)c1; CN(C)c1cc[c]c(CCF)c1 + [H]; 476